Calculated positions (Å), relaxed positions (Å), forces (eV/Å, ±0.009) and work on the way back, half of force times distance (eV), distorted molecules. Atoms in the order of the SMILES, hydrogens last

O=C[C@@H](O)CC(=O)CCF

19
positions, relaxed positions, forces, work
O 2.449 -0.868 0.805 2.470 -0.832 0.794 1.641 2.851 1.494 0.060
C 1.929 -1.753 0.249 1.916 -1.754 0.248 -1.813 -2.605 -1.105 0.014
C 1.018 -1.605 -0.973 1.036 -1.598 -0.982 1.573 1.175 -0.379 0.020
O 0.061 -2.582 -0.998 0.024 -2.578 -0.997 -2.077 -0.290 1.386 0.039
C 0.482 -0.164 -1.093 0.507 -0.178 -1.087 1.243 -0.004 0.363 0.017
C -0.360 0.192 0.125 -0.341 0.196 0.104 0.809 0.828 -1.402 0.024
O -0.827 -0.655 0.838 -0.817 -0.649 0.835 -0.373 -0.497 0.612 -0.004
C -0.526 1.677 0.346 -0.551 1.671 0.357 -1.775 -0.329 0.866 0.028
C -1.809 1.961 1.175 -1.782 1.958 1.175 1.441 -0.728 -0.353 0.021
F -2.897 1.725 0.375 -2.905 1.720 0.393 -0.419 -0.152 -0.170 0.001
H 2.032 -2.792 0.633 2.019 -2.791 0.608 -0.072 -0.031 -0.329 0.005
H 1.705 -1.771 -1.823 1.674 -1.811 -1.845 -0.325 -0.087 0.097 0.006
H -0.564 -2.350 -0.240 -0.574 -2.348 -0.275 1.061 -0.511 -1.399 0.019
H -0.103 -0.077 -2.000 -0.110 -0.078 -1.983 -0.364 0.014 -0.132 0.000
H 1.338 0.571 -1.217 1.331 0.532 -1.176 -0.969 -0.842 0.355 0.027
H -0.603 2.193 -0.610 -0.586 2.212 -0.588 0.250 0.062 0.051 0.003
H 0.334 2.003 0.912 0.340 2.020 0.889 0.418 0.261 0.004 0.003
H -1.837 1.287 2.044 -1.839 1.306 2.042 -0.136 0.309 -0.292 0.003
H -1.824 2.991 1.463 -1.814 3.000 1.486 -0.112 0.577 0.332 0.006

Sum of the work: 0.290 eV. Energy above the relaxed shape: 0.294 eV

CO/C(CN)=N/CC1CCC1

27
positions, relaxed positions, forces, work
C 1.162 -3.290 0.832 1.143 -3.299 0.818 -1.598 0.378 -1.283 0.022
O 0.913 -2.203 1.715 0.933 -2.205 1.705 0.372 0.780 -0.702 0.006
C 0.948 -0.939 1.111 0.952 -0.975 1.138 -0.337 -1.880 2.458 0.066
C 0.650 0.048 2.191 0.653 0.054 2.203 -0.022 0.711 0.463 0.005
N -0.690 -0.031 2.775 -0.691 -0.052 2.766 -0.173 -0.459 -0.203 0.006
N 1.188 -0.842 -0.098 1.170 -0.853 -0.103 0.050 0.277 -1.764 0.002
C 1.146 0.442 -0.755 1.154 0.446 -0.749 0.363 0.909 -0.191 0.003
C -0.149 0.642 -1.551 -0.138 0.637 -1.511 0.827 0.711 2.073 0.044
C -1.420 0.966 -0.718 -1.434 0.929 -0.719 -0.564 -2.128 -0.905 0.044
C -1.817 1.896 -1.831 -1.846 1.898 -1.851 -0.889 0.647 -1.126 0.025
C -0.348 1.994 -2.283 -0.360 1.966 -2.266 -0.941 -1.334 1.801 0.040
H 1.086 -4.174 1.429 1.079 -4.189 1.436 0.025 -0.446 0.314 0.004
H 2.113 -3.229 0.326 2.120 -3.226 0.345 0.336 0.168 0.074 0.002
H 0.366 -3.306 0.016 0.382 -3.313 0.041 0.958 -0.059 0.998 0.020
H 1.361 -0.080 3.019 1.371 -0.083 3.012 -0.048 -0.012 -0.404 0.001
H 0.767 1.052 1.795 0.788 1.058 1.812 0.103 0.085 0.115 0.002
H -1.369 0.069 2.029 -1.378 0.064 2.031 -0.072 0.093 0.037 0.000
H -0.842 -0.973 3.133 -0.822 -0.986 3.135 0.140 0.214 -0.023 0.000
H 1.957 0.473 -1.486 1.988 0.471 -1.452 0.163 -0.069 0.097 0.004
H 1.333 1.297 -0.052 1.289 1.287 -0.060 -0.338 -0.540 -0.590 0.012
H -0.281 -0.226 -2.148 -0.296 -0.210 -2.179 -0.323 -0.608 -0.818 0.010
H -1.204 1.471 0.182 -1.207 1.484 0.195 0.396 0.657 1.032 0.010
H -2.106 0.116 -0.510 -2.096 0.098 -0.485 0.412 0.546 -0.025 -0.003
H -2.323 2.811 -1.551 -2.340 2.825 -1.571 -0.093 0.233 -0.044 0.003
H -2.423 1.389 -2.599 -2.443 1.390 -2.606 0.204 0.129 0.351 -0.003
H 0.123 2.770 -1.734 0.151 2.787 -1.760 0.666 0.730 0.355 0.011
H -0.106 2.014 -3.286 -0.121 1.998 -3.327 0.382 0.269 -2.091 0.038

Sum of the work: 0.377 eV. Energy above the relaxed shape: 0.375 eV

COOCP(C)C

18
positions, relaxed positions, forces, work
C 2.325 1.357 0.638 2.532 1.416 0.601 7.368 1.847 -2.157 0.857
O 2.068 0.904 -0.630 2.068 0.904 -0.630 -1.133 -0.218 0.380 0.000
O 0.673 0.542 -0.384 0.673 0.542 -0.384 -0.947 -0.639 -0.857 0.000
C 0.577 -0.845 -0.636 0.577 -0.845 -0.636 -0.158 -0.032 -0.033 0.000
P -1.149 -1.429 -0.354 -1.149 -1.429 -0.354 -0.012 -0.045 -0.002 0.000
C -1.434 -0.764 1.333 -1.434 -0.764 1.333 0.008 -0.016 0.008 0.000
C -2.071 -0.193 -1.350 -2.071 -0.193 -1.350 0.034 -0.004 -0.009 0.000
H 2.496 0.656 1.383 2.496 0.656 1.383 -0.629 -1.548 1.326 0.000
H 1.950 2.286 0.902 1.950 2.286 0.902 -1.583 1.343 0.507 0.000
H 3.563 1.707 0.415 3.563 1.707 0.415 -2.927 -0.743 0.805 0.000
H 1.244 -1.403 0.029 1.244 -1.403 0.029 0.016 0.010 0.012 0.000
H 0.856 -1.063 -1.670 0.856 -1.063 -1.670 -0.007 0.014 0.017 0.000
H -0.798 -1.294 2.042 -0.798 -1.294 2.042 -0.004 0.005 -0.004 0.000
H -1.231 0.303 1.397 -1.231 0.303 1.397 0.005 0.021 0.003 0.000
H -2.470 -0.951 1.612 -2.470 -0.951 1.612 -0.005 0.000 -0.004 0.000
H -3.138 -0.354 -1.203 -3.138 -0.354 -1.203 -0.016 -0.003 0.000 0.000
H -1.850 -0.346 -2.406 -1.850 -0.346 -2.406 -0.010 0.002 0.010 0.000
H -1.817 0.829 -1.078 -1.817 0.829 -1.078 -0.002 0.005 -0.003 0.000

Sum of the work: 0.857 eV. Energy above the relaxed shape: 1.018 eV

C1CN=NC1

11
positions, relaxed positions, forces, work
C -0.032 -0.462 0.598 0.054 -0.533 0.603 5.934 -3.814 1.545 0.394
C 1.267 0.220 -0.171 1.163 0.221 -0.123 -8.124 -3.927 -5.487 0.289
N 0.425 1.296 -0.881 0.477 1.337 -0.829 4.398 1.038 -0.806 0.115
N -0.766 1.182 -0.817 -0.752 1.190 -0.849 -2.411 0.352 -0.155 -0.013
C -1.147 0.030 -0.062 -1.177 -0.059 -0.160 -5.893 -3.485 -2.900 0.386
H 0.079 -1.606 0.600 0.184 -1.611 0.566 -0.302 1.677 -0.062 -0.019
H 0.090 -0.186 1.627 0.002 -0.228 1.647 -0.208 0.398 0.580 0.007
H 1.834 -0.398 -0.901 1.656 -0.373 -0.893 -0.619 0.541 0.531 0.064
H 1.765 0.572 0.530 1.931 0.641 0.521 5.094 3.655 5.725 0.523
H -1.528 -0.901 -0.851 -1.494 -0.749 -0.943 0.994 2.781 1.390 0.164
H -2.114 0.081 0.509 -2.041 0.167 0.459 1.137 0.785 -0.361 0.084

Sum of the work: 1.994 eV. Energy above the relaxed shape: 2.063 eV

CC(=O)[C@@](O)(C#N)CS(C)(=O)=O

21
positions, relaxed positions, forces, work
C -0.740 2.222 -0.977 -0.740 2.222 -0.977 0.001 0.009 -0.018 0.000
C 0.006 0.998 -1.396 0.006 0.998 -1.396 -0.001 -0.047 -0.057 0.000
O -0.018 0.523 -2.505 -0.018 0.523 -2.505 -0.003 0.032 0.058 0.000
C 0.958 0.307 -0.370 0.958 0.307 -0.370 0.018 0.021 0.015 0.000
O 1.398 -0.900 -0.910 1.398 -0.900 -0.910 -0.001 -0.011 0.005 0.000
C 2.095 1.246 -0.191 2.095 1.246 -0.191 0.054 0.051 0.009 0.000
N 2.955 2.005 -0.040 2.955 2.005 -0.040 -0.055 -0.052 -0.007 0.000
C 0.349 0.076 1.012 0.349 0.076 1.012 0.008 -0.022 -0.017 0.000
S -1.109 -0.958 1.018 -1.109 -0.958 1.018 -0.134 -0.091 -0.025 0.000
C -0.516 -2.612 0.901 -0.516 -2.612 0.901 -2.008 -1.383 -0.053 0.000
O -1.850 -0.648 -0.172 -1.850 -0.648 -0.172 0.028 0.017 0.029 0.000
O -1.710 -0.789 2.306 -1.710 -0.789 2.306 0.012 0.020 -0.004 0.000
H -1.607 1.912 -0.394 -1.607 1.912 -0.394 -0.008 -0.004 0.005 0.000
H -1.076 2.755 -1.860 -1.076 2.755 -1.860 -0.002 -0.002 0.004 0.000
H -0.116 2.869 -0.362 -0.116 2.869 -0.362 0.002 0.002 0.003 0.000
H 1.147 -0.856 -1.849 1.147 -0.856 -1.849 -0.005 -0.001 -0.009 0.000
H 0.013 1.010 1.461 0.013 1.010 1.461 -0.001 0.006 0.005 0.000
H 1.088 -0.374 1.674 1.088 -0.374 1.674 0.006 0.005 0.006 0.000
H 0.059 -2.720 -0.012 0.059 -2.720 -0.012 -0.067 -0.049 -0.012 0.000
H 0.081 -2.831 1.781 0.081 -2.831 1.781 -0.051 -0.061 0.026 0.000
H -1.498 -3.295 0.885 -1.408 -3.233 0.886 2.206 1.561 0.037 0.148

Sum of the work: 0.148 eV. Energy above the relaxed shape: 0.162 eV